Relaxed molecules: calculated positions (Å); atoms in the order of the SMILES, hydrogens last

atom x y z
C1 -1.154 2.320 1.043
O2 -1.205 1.241 1.964
O3 -0.030 0.446 1.720
C4 -0.278 -0.512 0.783
O5 -1.320 -0.670 0.214
C6 0.987 -1.291 0.544
S7 1.845 -0.648 -0.911
C8 0.720 -1.206 -2.203
H9 -0.239 2.894 1.173
H10 -1.243 1.958 0.019
H11 -2.020 2.926 1.299
H12 1.672 -1.188 1.381
H13 0.732 -2.339 0.397
H14 1.144 -0.861 -3.142
H15 -0.270 -0.781 -2.069
H16 0.661 -2.292 -2.214

Bonds of each atom but hydrogen, with their lengths:
C1: O2 1.420, H9 1.088, H10 1.090, H11 1.088
O2: C1 1.420, O3 1.440
O3: O2 1.440, C4 1.363
C4: O3 1.363, O5 1.198, C6 1.505
O5: C4 1.198
C6: C4 1.505, S7 1.807, H12 1.086, H13 1.089
S7: C6 1.807, C8 1.802
C8: S7 1.802, H14 1.087, H15 1.086, H16 1.088

Double bond: C4=O5

SMILES: COOC(=O)CSC

atom x y z
C1 1.258 -2.822 0.724
C2 1.513 -1.327 0.621
C3 1.152 -0.798 -0.761
N4 1.493 0.614 -0.855
C5 0.642 1.523 -0.612
C6 -0.796 1.349 -0.211
O7 -1.307 0.355 0.241
O8 -1.451 2.502 -0.411
C9 -2.839 2.465 -0.060
H10 1.523 -3.198 1.710
H11 0.205 -3.048 0.552
H12 1.844 -3.371 -0.013
H13 2.562 -1.104 0.822
H14 0.917 -0.793 1.361
H15 1.757 -1.312 -1.510
H16 0.100 -0.994 -0.961
H17 0.956 2.558 -0.704
H18 -3.361 1.732 -0.669
H19 -2.955 2.205 0.989
H20 -3.214 3.462 -0.253

Bonds of each atom but hydrogen, with their lengths:
C1: C2 1.520, H10 1.088, H11 1.091, H12 1.090
C2: C1 1.520, C3 1.523, H13 1.091, H14 1.090
C3: C2 1.523, N4 1.456, H15 1.091, H16 1.089
N4: C3 1.456, C5 1.269
C5: N4 1.269, C6 1.503, H17 1.085
C6: C5 1.503, O7 1.206, O8 1.341
O7: C6 1.206
O8: C6 1.341, C9 1.432
C9: O8 1.432, H18 1.087, H19 1.087, H20 1.083

Double bonds: N4=C5, C6=O7

SMILES: CCC/N=C\C(=O)OC

atom x y z
O1 2.501 -0.915 1.715
C2 2.257 -0.078 0.595
C3 0.838 -0.151 0.139
C4 -0.047 0.804 -0.305
C5 -1.230 0.090 -0.598
C6 -2.524 0.596 -1.113
Cl7 -3.335 1.662 0.084
N8 -1.090 -1.208 -0.346
N9 0.175 -1.330 0.087
H10 1.968 -0.594 2.447
H11 2.513 0.963 0.799
H12 2.929 -0.440 -0.183
H13 0.125 1.862 -0.392
H14 -3.193 -0.234 -1.308
H15 -2.401 1.196 -2.009
H16 0.517 -2.224 0.388

Bonds of each atom but hydrogen, with their lengths:
O1: C2 1.419, H10 0.961
C2: O1 1.419, C3 1.492, H11 1.091, H12 1.090
C3: C2 1.492, C4 1.376, N9 1.354
C4: C3 1.376, C5 1.412, H13 1.075
C5: C4 1.412, C6 1.482, N8 1.330
C6: C5 1.482, Cl7 1.796, H14 1.084, H15 1.085
Cl7: C6 1.796
N8: C5 1.330, N9 1.343
N9: C3 1.354, N8 1.343, H16 1.003

Aromatic bonds: C3:C4, C3:N9, C4:C5, C5:N8, N8:N9

SMILES: OCc1cc(CCl)n[nH]1

atom x y z
C1 2.783 0.244 2.714
C2 1.884 -0.101 1.788
C3 0.699 -0.928 2.074
N4 0.670 -1.538 3.270
C5 -0.349 -2.342 3.551
C6 -1.386 -2.606 2.663
C7 -1.368 -1.965 1.436
C8 -0.327 -1.091 1.123
C9 -0.349 -0.371 -0.170
C10 -0.501 -1.072 -1.372
C11 -0.554 -0.409 -2.585
C12 -0.463 0.983 -2.626
O13 -0.523 1.542 -3.862
C14 -0.427 2.951 -3.934
C15 -0.322 1.700 -1.442
C16 -0.265 1.017 -0.228
H17 3.647 0.836 2.446
H18 2.665 -0.063 3.742
H19 2.016 0.220 0.765
H20 -0.332 -2.805 4.530
H21 -2.184 -3.280 2.936
H22 -2.167 -2.114 0.722
H23 -0.562 -2.152 -1.353
H24 -0.658 -0.949 -3.515
H25 0.526 3.303 -3.533
H26 -1.246 3.433 -3.399
H27 -0.488 3.201 -4.988
H28 -0.258 2.777 -1.444
H29 -0.161 1.582 0.689

Bonds of each atom but hydrogen, with their lengths:
C1: C2 1.336, H17 1.081, H18 1.079
C2: C1 1.336, C3 1.473, H19 1.080
C3: C2 1.473, N4 1.343, C8 1.408
N4: C3 1.343, C5 1.328
C5: N4 1.328, C6 1.391, H20 1.083
C6: C5 1.391, C7 1.384, H21 1.080
C7: C6 1.384, C8 1.395, H22 1.082
C8: C3 1.408, C7 1.395, C9 1.480
C9: C8 1.480, C10 1.400, C16 1.392
C10: C9 1.400, C11 1.383, H23 1.082
C11: C10 1.383, C12 1.396, H24 1.080
C12: C11 1.396, O13 1.358, C15 1.391
O13: C12 1.358, C14 1.414
C14: O13 1.414, H25 1.092, H26 1.091, H27 1.085
C15: C12 1.391, C16 1.394, H28 1.079
C16: C9 1.392, C15 1.394, H29 1.082

Double bond: C1=C2
Aromatic bonds: C3:N4, C3:C8, N4:C5, C5:C6, C6:C7, C7:C8, C9:C10, C9:C16, C10:C11, C11:C12, C12:C15, C15:C16

SMILES: C=Cc1ncccc1-c1ccc(OC)cc1